# Bonds broken and formed (calculated, isolated molecules, 298.15 K, bond dissociation enthalpies in kcal/mol, ±0.4 kcal/mol)

NCCOCF + hydrogen chloride (Cl) → NCCl + COCF
Broken: C-C in NCCOCF 82.4, Cl-H in hydrogen chloride (Cl) 103.0
Formed: C-Cl in NCCl 81.9, C-H in COCF 98.2
ΔH = 185.4 - 180.1 = 5.3 kcal/mol

NCCOCO + hydrogen fluoride (F) → NF + CCOCO
Broken: N-C in NCCOCO 88.5, F-H in hydrogen fluoride (F) 136.3
Formed: N-F in NF 69.7, C-H in CCOCO 102.5
ΔH = 224.8 - 172.2 = 52.6 kcal/mol

NCCOC[N+](=O)[O-] + hydrogen fluoride (F) → NF + CCOC[N+](=O)[O-]
Broken: N-C in NCCOC[N+](=O)[O-] 87.4, F-H in hydrogen fluoride (F) 136.3
Formed: N-F in NF 69.7, C-H in CCOC[N+](=O)[O-] 102.9
ΔH = 223.7 - 172.6 = 51.1 kcal/mol

NCOCC=O + methane (C) → COCC=O + methylamine (CN)
Broken: O-C in NCOCC=O 84.1, C-H in methane (C) 104.7
Formed: O-C in COCC=O 84.0, C-H in methylamine (CN) 92.7
ΔH = 188.8 - 176.7 = 12.1 kcal/mol

NCOCCCO + hydrogen chloride (Cl) → OCCCCl + NCO
Broken: C-O in NCOCCCO 86.5, Cl-H in hydrogen chloride (Cl) 103.0
Formed: C-Cl in OCCCCl 85.8, O-H in NCO 104.7
ΔH = 189.5 - 190.5 = -1.0 kcal/mol